A distorted molecule, calculated positions (Å), relaxed positions (Å), forces (eV/Å, ±0.009) and work on the way back, half of force times distance (eV). Atoms in the order of the SMILES, hydrogens last

## CS[C@@H](Cc1ccc(Cl)cc1)C(=O)O

| atom | x (Å) | y (Å) | z (Å) | x0 (Å) | y0 (Å) | z0 (Å) | Fx (eV/Å) | Fy (eV/Å) | Fz (eV/Å) | work (eV) |
| --- | --- | --- | --- | --- | --- | --- | --- | --- | --- | --- |
| C1 | -2.458 | -0.608 | -2.813 | -2.458 | -0.608 | -2.813 | 0.018 | 0.002 | -0.042 | 0.000 |
| S2 | -3.066 | -0.325 | -1.141 | -3.066 | -0.325 | -1.141 | -0.061 | -0.014 | -0.026 | 0.000 |
| C3 | -1.537 | 0.117 | -0.262 | -1.537 | 0.117 | -0.262 | -0.754 | -0.913 | 1.098 | 0.000 |
| C4 | -0.450 | -0.953 | -0.329 | -0.450 | -0.953 | -0.329 | 0.123 | 0.124 | -0.090 | 0.000 |
| C5 | 0.702 | -0.622 | 0.584 | 0.702 | -0.622 | 0.584 | 0.003 | 0.005 | -0.007 | 0.000 |
| C6 | 0.646 | -0.954 | 1.937 | 0.646 | -0.954 | 1.937 | -0.005 | 0.010 | -0.012 | 0.000 |
| C7 | 1.679 | -0.618 | 2.803 | 1.679 | -0.618 | 2.803 | 0.001 | -0.021 | 0.045 | 0.000 |
| C8 | 2.783 | 0.059 | 2.303 | 2.783 | 0.059 | 2.303 | 0.011 | 0.007 | 0.006 | 0.000 |
| Cl9 | 4.081 | 0.478 | 3.371 | 4.081 | 0.478 | 3.371 | -0.009 | -0.002 | -0.001 | 0.000 |
| C10 | 2.865 | 0.401 | 0.961 | 2.865 | 0.401 | 0.961 | 0.006 | -0.003 | -0.015 | 0.000 |
| C11 | 1.821 | 0.059 | 0.108 | 1.821 | 0.059 | 0.108 | 0.022 | -0.004 | -0.005 | 0.000 |
| C12 | -1.125 | 1.425 | -0.709 | -1.055 | 1.438 | -0.806 | 5.033 | 1.012 | -7.035 | 0.524 |
| O13 | -0.351 | 1.562 | -1.778 | -0.351 | 1.562 | -1.778 | -3.075 | -0.730 | 4.261 | 0.000 |
| O14 | -1.525 | 2.482 | -0.104 | -1.525 | 2.482 | -0.104 | -1.230 | 1.108 | 1.772 | 0.000 |
| H15 | -1.820 | -1.487 | -2.863 | -1.820 | -1.487 | -2.863 | -0.016 | 0.011 | 0.015 | 0.000 |
| H16 | -3.345 | -0.781 | -3.419 | -3.345 | -0.781 | -3.419 | -0.011 | -0.001 | 0.023 | 0.000 |
| H17 | -1.928 | 0.263 | -3.189 | -1.928 | 0.263 | -3.189 | 0.028 | 0.023 | 0.043 | 0.000 |
| H18 | -1.865 | 0.265 | 0.767 | -1.865 | 0.265 | 0.767 | -0.162 | -0.360 | 0.184 | 0.000 |
| H19 | -0.097 | -1.036 | -1.356 | -0.097 | -1.036 | -1.356 | -0.012 | 0.033 | 0.026 | 0.000 |
| H20 | -0.899 | -1.905 | -0.046 | -0.899 | -1.905 | -0.046 | -0.045 | 0.026 | 0.023 | 0.000 |
| H21 | -0.214 | -1.488 | 2.323 | -0.214 | -1.488 | 2.323 | -0.009 | -0.008 | 0.004 | 0.000 |
| H22 | 1.636 | -0.881 | 3.849 | 1.636 | -0.881 | 3.849 | 0.004 | 0.005 | -0.013 | 0.000 |
| H23 | 3.733 | 0.926 | 0.591 | 3.733 | 0.926 | 0.591 | -0.006 | -0.004 | 0.002 | 0.000 |
| H24 | 1.874 | 0.331 | -0.937 | 1.874 | 0.331 | -0.937 | -0.024 | 0.014 | -0.003 | 0.000 |
| H25 | -1.212 | 3.278 | -0.551 | -1.212 | 3.278 | -0.551 | 0.174 | -0.322 | -0.253 | 0.000 |

Sum of the work: 0.524 eV. Energy above the relaxed shape: 0.568 eV